Calculated positions (Å), displacements from the relaxed shape (Å), forces (kcal/mol/Å, ±0.2) and work on the way back, half of force times distance (kcal/mol), distorted molecules. Atoms in the order of the SMILES, hydrogens last

# C=C[C@H](S/C=C\CN)C(=C)C

Positions:
C1 -2.107 2.203 -1.880
C2 -0.889 1.985 -1.298
C3 -0.128 0.918 -1.076
S4 -0.306 0.389 0.795
C5 0.547 -1.111 0.869
C6 0.324 -2.035 1.776
C7 -0.562 -1.864 2.942
N8 -1.321 -3.144 3.133
C9 1.178 0.916 -1.637
C10 1.487 -0.126 -2.417
C11 2.073 1.989 -1.048
H12 -2.689 3.202 -1.978
H13 -2.659 1.339 -2.438
H14 -0.558 2.851 -0.659
H15 -0.821 -0.074 -1.519
H16 1.073 -1.287 -0.096
H17 0.841 -3.001 1.693
H18 -0.033 -1.639 3.858
H19 -1.262 -1.090 2.860
H20 -1.837 -3.116 4.032
H21 -1.872 -3.485 2.512
H22 0.897 -0.847 -2.716
H23 2.591 -0.110 -2.834
H24 3.109 1.763 -1.376
H25 1.685 2.994 -1.553
H26 1.958 1.987 0.075

Displacements:
C1 0.026 -0.041 0.035
C2 0.133 -0.125 -0.105
C3 0.174 0.112 -0.048
S4 0.026 -0.054 0.020
C5 0.101 0.016 0.073
C6 0.039 -0.006 0.007
C7 0.045 0.013 -0.015
N8 -0.036 0.002 -0.096
C9 0.073 0.080 -0.074
C10 -0.025 -0.016 -0.003
C11 0.066 0.045 0.058
H12 -0.067 0.000 0.040
H13 -0.081 -0.059 -0.015
H14 0.039 -0.118 0.029
H15 0.044 -0.092 0.009
H16 -0.056 0.024 -0.072
H17 -0.007 -0.048 -0.019
H18 -0.030 -0.004 0.024
H19 0.027 -0.055 0.066
H20 0.002 -0.042 -0.039
H21 0.053 -0.125 0.037
H22 0.051 0.050 0.023
H23 0.073 0.001 -0.025
H24 0.085 -0.013 0.074
H25 0.016 0.089 -0.057
H26 -0.053 -0.026 0.093

Forces:
C1 -20.6 -23.7 -29.8
C2 -115.8 183.8 19.1
C3 -54.9 -220.2 10.1
S4 1.7 37.2 -7.3
C5 1.0 10.5 -64.9
C6 16.0 -25.4 15.4
C7 -21.9 -54.5 4.1
N8 104.1 63.0 167.6
C9 33.9 -20.1 18.9
C10 153.5 100.3 6.1
C11 -8.6 20.1 -36.2
H12 35.8 -40.0 13.8
H13 28.1 33.9 23.8
H14 -2.8 -4.7 -22.4
H15 48.6 55.3 16.7
H16 2.2 -3.0 24.8
H17 -5.9 11.1 2.2
H18 8.7 -8.4 5.5
H19 -18.4 36.6 -16.5
H20 14.8 -1.4 -23.5
H21 -94.7 -44.0 -127.6
H22 -71.6 -76.2 -30.0
H23 -52.5 -7.7 16.8
H24 -12.1 12.5 10.1
H25 26.5 -40.9 33.2
H26 4.7 5.7 -30.1

Work:
C1 0.3
C2 20.2
C3 17.3
S4 1.1
C5 2.2
C6 -0.4
C7 0.9
N8 9.9
C9 0.3
C10 2.7
C11 0.9
H12 0.9
H13 2.3
H14 0.1
H15 1.4
H16 1.0
H17 0.3
H18 0.0
H19 1.8
H20 -0.5
H21 2.1
H22 4.1
H23 2.1
H24 0.2
H25 2.6
H26 1.6

Sum of the work: 75.3 kcal/mol. Energy above the relaxed shape: 76.1 kcal/mol

# CC#CCC(=S)OC(F)(F)F

Positions:
C1 0.618 0.712 -3.134
C2 0.789 0.104 -1.783
C3 0.777 -0.746 -0.907
C4 0.957 -0.967 0.519
C5 0.271 -0.466 1.466
S6 1.222 0.422 2.738
O7 -0.867 -0.488 1.369
C8 -1.730 0.529 2.033
F9 -1.856 -0.031 3.513
F10 -1.703 1.648 1.928
F11 -2.969 0.117 1.557
H12 1.472 1.111 -3.450
H13 -0.216 1.298 -3.134
H14 0.262 -0.176 -4.067
H15 1.963 -1.276 0.700
H16 0.574 -2.113 0.487

Displacements:
C1 0.028 0.078 0.057
C2 0.038 0.119 0.110
C3 -0.108 -0.192 -0.084
C4 -0.085 0.203 0.025
C5 -0.129 -0.143 -0.101
S6 0.039 -0.015 -0.011
O7 0.084 -0.152 0.026
C8 0.083 0.116 -0.068
F9 -0.035 -0.070 0.143
F10 -0.157 -0.056 -0.105
F11 0.046 -0.085 -0.039
H12 -0.031 -0.038 0.029
H13 0.001 -0.065 0.018
H14 -0.090 -0.078 -0.108
H15 -0.129 0.016 -0.043
H16 0.011 0.038 -0.017

Forces:
C1 -54.8 -142.4 -10.9
C2 -13.6 -13.7 -53.4
C3 1.1 56.9 17.0
C4 122.8 -239.6 -193.0
C5 255.9 179.2 246.9
S6 -46.3 -34.7 -47.0
O7 -356.6 60.9 -9.7
C8 -116.3 -384.7 96.4
F9 21.1 50.6 -91.3
F10 64.6 266.9 -18.5
F11 35.4 2.7 5.7
H12 73.0 45.7 -32.3
H13 -41.9 48.2 -1.0
H14 29.7 52.4 69.4
H15 20.2 20.6 9.9
H16 5.7 31.0 11.9

Work:
C1 6.6
C2 4.0
C3 6.2
C4 32.0
C5 41.8
S6 0.4
O7 19.7
C8 30.4
F9 8.7
F10 11.6
F11 -0.6
H12 2.5
H13 1.6
H14 7.1
H15 1.4
H16 -0.5

Sum of the work: 172.8 kcal/mol. Energy above the relaxed shape: 169.4 kcal/mol

# CC(=O)NCC[C@H](Br)CF

Positions:
C1 1.143 2.276 2.188
C2 0.267 1.017 1.853
O3 -0.091 0.016 2.510
N4 -0.620 1.269 0.653
C5 -1.475 0.205 0.218
C6 -0.874 -0.968 -0.400
C7 0.036 -0.702 -1.495
Br8 -0.877 0.144 -2.888
C9 0.651 -2.043 -2.063
F10 1.463 -2.656 -1.111
H11 0.877 2.691 3.100
H12 1.411 2.824 1.346
H13 2.188 1.722 2.392
H14 -0.318 2.009 0.101
H15 -2.048 0.647 -0.434
H16 -2.107 -0.073 1.142
H17 -1.646 -1.722 -0.616
H18 -0.224 -1.653 0.441
H19 0.792 -0.227 -1.191
H20 1.170 -1.858 -3.005
H21 -0.126 -2.847 -2.437

Displacements:
C1 -0.068 0.142 0.029
C2 0.030 -0.016 0.032
O3 -0.156 -0.054 -0.039
N4 -0.175 0.088 -0.002
C5 -0.022 -0.016 -0.032
C6 -0.014 0.075 -0.043
C7 -0.044 0.096 0.020
Br8 -0.050 0.018 0.096
C9 0.013 0.027 0.050
F10 0.071 0.061 0.036
H11 0.027 0.037 0.056
H12 0.069 -0.029 -0.007
H13 0.018 0.036 -0.013
H14 -0.021 0.006 0.001
H15 0.060 -0.065 0.034
H16 -0.068 -0.022 0.016
H17 0.027 -0.024 0.064
H18 0.067 -0.083 0.029
H19 -0.099 -0.093 0.038
H20 -0.115 -0.002 -0.044
H21 0.041 -0.109 -0.016

Forces:
C1 69.4 -140.7 2.2
C2 -113.4 -1.1 -32.8
O3 55.0 58.1 -18.3
N4 75.3 -34.6 95.8
C5 15.6 -15.4 120.3
C6 30.9 -101.7 84.2
C7 -84.3 -148.4 -63.7
Br8 -8.0 19.2 -30.3
C9 -43.8 -27.6 -23.1
F10 -6.8 14.0 -13.7
H11 -16.4 27.4 28.7
H12 -9.4 34.3 -27.8
H13 -44.5 28.7 -0.4
H14 5.1 25.1 -33.6
H15 -83.0 49.1 -81.0
H16 21.2 4.2 -35.4
H17 0.7 11.8 -11.1
H18 -33.5 49.5 -46.3
H19 132.4 102.7 46.6
H20 16.3 6.9 10.1
H21 21.2 38.4 29.7

Work:
C1 12.3
C2 2.2
O3 5.5
N4 8.2
C5 2.0
C6 5.8
C7 5.9
Br8 1.1
C9 1.2
F10 0.1
H11 -1.1
H12 0.7
H13 -0.1
H14 0.0
H15 5.5
H16 1.1
H17 0.5
H18 3.8
H19 10.4
H20 1.2
H21 1.9

Sum of the work: 68.2 kcal/mol. Energy above the relaxed shape: 70.4 kcal/mol